## Proton affinities, calculated (gas phase, 298.15 K, ±2 kJ/mol)

### CC(=O)c1c[nH]c2cc(C(F)(F)F)ccc12

| ion formed | atom | proton affinity (kJ/mol) |
| --- | --- | --- |
| CC(=[OH+])c1c[nH]c2cc(C(F)(F)F)ccc12 | O | 894 |

### CC(=O)c1c[nH]c2cc(C(N)=O)ccc12

| ion formed | atom | proton affinity (kJ/mol) |
| --- | --- | --- |
| CC(=O)c1c[nH]c2cc(C(N)=[OH+])ccc12 | O | 910 |
| CC(=[OH+])c1c[nH]c2cc(C(N)=O)ccc12 | O | 907 |

### CC(=O)c1c[nH]c2cc(C)ccc12

| ion formed | atom | proton affinity (kJ/mol) |
| --- | --- | --- |
| CC(=[OH+])c1c[nH]c2cc(C)ccc12 | O | 926 |

### CC(=O)c1c[nH]c2cc(C3CC3)ccc12

| ion formed | atom | proton affinity (kJ/mol) |
| --- | --- | --- |
| CC(=[OH+])c1c[nH]c2cc(C3CC3)ccc12 | O | 928 |

### CC(=O)c1c[nH]c2cc(C=O)ccc12

| ion formed | atom | proton affinity (kJ/mol) |
| --- | --- | --- |
| CC(=O)c1c[nH]c2cc(C=[OH+])ccc12 | O | 871 |

### CC(=O)c1c[nH]c2cc(Cl)ccc12

| ion formed | atom | proton affinity (kJ/mol) |
| --- | --- | --- |
| CC(=[OH+])c1c[nH]c2cc(Cl)ccc12 | O | 905 |

### CC(=O)c1c[nH]c2cc(O)ccc12

| ion formed | atom | proton affinity (kJ/mol) |
| --- | --- | --- |
| CC(=[OH+])c1c[nH]c2cc(O)ccc12 | O | 916 |
| CC(=O)c1c[nH]c2cc([OH2+])ccc12 | O | 764 |

### CC(=O)c1c[nH]c2cc(S)ccc12

| ion formed | atom | proton affinity (kJ/mol) |
| --- | --- | --- |
| CC(=[OH+])c1c[nH]c2cc(S)ccc12 | O | 916 |
| CC(=O)c1c[nH]c2cc([SH2+])ccc12 | S | 814 |

### CC(=O)c1c[nH]c2cc([N+](=O)[O-])ccc12

| ion formed | atom | proton affinity (kJ/mol) |
| --- | --- | --- |
| CC(=[OH+])c1c[nH]c2cc([N+](=O)[O-])ccc12 | O | 882 |

### CC(=O)c1ccc2c(-c3ccccc3)c[nH]c2c1

| ion formed | atom | proton affinity (kJ/mol) |
| --- | --- | --- |
| CC(=[OH+])c1ccc2c(-c3ccccc3)c[nH]c2c1 | O | 909 |

### CC(=O)c1ccc2c(Br)c[nH]c2c1

| ion formed | atom | proton affinity (kJ/mol) |
| --- | --- | --- |
| CC(=[OH+])c1ccc2c(Br)c[nH]c2c1 | O | 891 |